# Geometry, calculated (isolated molecules, Å, at the energy minimum)

## O=S(=O)(N[C@]1(F)CCCN[C@]1(O)Cl)[C@@H]1CCCSCC1, C11H20ClFN2O3S2

40
O=S(=O)(N[C@]1(F)CCCN[C@]1(O)Cl)[C@@H]1CCCSCC1 C11H20ClFN2O3S2
S -0.712 -1.085 -0.170
C 3.122 -0.137 -0.916
H -1.037 1.195 -0.080
N 0.924 -0.874 -0.249
H 3.105 -2.109 -1.306
H -3.092 2.290 1.316
H 0.234 0.389 1.963
O -1.214 -1.170 -1.504
H -3.252 -0.695 0.793
H 1.242 -0.613 -4.254
C -1.392 0.393 0.570
C 1.164 0.401 -2.359
C -0.830 0.625 1.976
C 1.506 -0.813 -3.215
H 3.233 -2.060 -3.624
H -1.901 -1.077 2.808
H -0.763 -0.314 3.894
C 1.605 0.189 -0.919
H -2.903 0.259 4.744
H 0.096 0.605 -2.380
H 1.692 1.285 -2.711
O 3.771 0.989 -1.348
H -3.178 0.367 -0.600
Cl 3.641 -0.540 0.786
C -3.660 1.359 1.255
O -0.868 -2.175 0.740
F 1.424 1.388 -0.231
H 0.912 -1.666 -2.887
H -2.244 1.717 4.015
S -4.180 0.838 2.904
H 1.359 -1.144 0.624
C -2.917 0.287 0.455
C -1.517 -0.110 3.131
H 4.685 0.730 -1.510
H -0.874 1.700 2.166
H 3.574 -0.339 -3.589
C 2.992 -1.129 -3.115
C -2.615 0.713 3.796
H -4.601 1.594 0.759
N 3.470 -1.265 -1.729

Rotational constants (GHz): 0.571, 0.152, 0.139

## O=S(=O)(N[C@]1(O)NCCC[C@H]1OC(F)(F)F)c1ccnnn1, C9H12F3N5O4S

34
O=S(=O)(N[C@]1(O)NCCC[C@H]1OC(F)(F)F)c1ccnnn1 C9H12F3N5O4S
N -2.721 -0.899 0.445
C -2.712 0.373 0.826
H 2.544 -1.353 0.453
C -3.894 -0.184 2.736
C 0.516 0.430 -0.216
H -0.995 0.066 -1.645
C -3.289 0.814 1.999
H 2.337 0.920 1.731
C 1.374 -0.491 -1.090
F -0.098 -3.390 -2.377
H -0.203 -1.075 0.782
H -3.252 1.849 2.305
H 2.952 2.377 0.939
C 2.719 -0.765 -0.448
N -0.692 0.763 -0.976
O 0.648 -1.740 -1.207
O -2.903 1.738 -1.339
H 1.478 -0.029 -2.071
H 4.346 0.327 0.441
N -3.310 -1.805 1.213
O 0.191 -0.220 0.999
H 3.316 -1.368 -1.131
N -3.900 -1.462 2.341
C 0.483 -2.212 -2.449
F -0.291 -1.405 -3.195
C 2.505 1.401 0.762
S -1.950 1.524 -0.308
H -4.392 0.010 3.675
N 1.260 1.620 0.030
H 0.664 2.307 0.473
O -1.461 2.591 0.503
H 3.675 1.089 -1.001
C 3.420 0.541 -0.091
F 1.638 -2.340 -3.106

Rotational constants (GHz): 0.366, 0.210, 0.173